Torsional energies, calculated (gas phase, the rest relaxed at each angle, atoms numbered as in the SMILES, hydrogens last, machine-learned potential, ±0.1 kcal/mol):

NC1CC1:

H5-N1-C2-C3 angle (degrees): energy (kcal/mol)
- 0: 3.7
- 60: 0.9
- 120: 1.5
- 180: 3.3
- 240: 1.5
- 300: 0.9

C[Si](C)(C)[C@@H]1C=N1:

C1-Si2-C5-C6 angle (degrees): energy (kcal/mol)
- 0: 0.1
- 60: 0.7
- 120: 0.1
- 180: 0.7
- 240: 0.1
- 300: 0.7